Calculated bonds broken and formed (isolated molecules, 298.15 K, bond dissociation enthalpies in kJ/mol, ±2 kJ/mol)

C=CCC(=O)NCC1CC1 + Br -> C=CBr + CC(=O)NCC1CC1: ΔH 22.7 kJ/mol
  broken: C-C in C=CCC(=O)NCC1CC1 404.5, Br-H in Br 364.7
  formed: C-Br in C=CBr 333.9, C-H in CC(=O)NCC1CC1 412.6

CC(C)(C)CC(=O)OCCN + O -> NCCOC(=O)O + CC(C)(C)C: ΔH -8.7 kJ/mol
  broken: C-C in CC(C)(C)CC(=O)OCCN 391.4, O-H in O 496.4
  formed: C-O in NCCOC(=O)O 467.6, C-H in CC(C)(C)C 428.9

C=CC1CCCCC1C#N + F -> C=CF + N#CC1CCCCC1: ΔH 53.7 kJ/mol
  broken: C-C in C=CC1CCCCC1C#N 423.0, F-H in F 570.3
  formed: C-F in C=CF 519.4, C-H in N#CC1CCCCC1 420.2

CC(C)c1cccc(OCc2ccccc2)c1 + C -> CCc1ccccc1 + CC(C)c1cccc(O)c1: ΔH -25.6 kJ/mol
  broken: C-O in CC(C)c1cccc(OCc2ccccc2)c1 225.3, C-H in C 438.0
  formed: C-C in CCc1ccccc1 324.2, O-H in CC(C)c1cccc(O)c1 364.7

Oc1cc2ccccc2o1 + Cl -> Clc1cc2ccccc2o1 + O: ΔH 11.0 kJ/mol
  broken: C-O in Oc1cc2ccccc2o1 499.9, Cl-H in Cl 431.1
  formed: C-Cl in Clc1cc2ccccc2o1 423.6, O-H in O 496.4